# Tautomeric equilibria (computed, isolated molecules, 298.15 K, ±0.4 kcal/mol)

tautomer A,tautomer B,ΔH (A to B) (kcal/mol),ΔG (A to B) (kcal/mol),B at equilibrium (%)
C=CCOC(=O)CC(N)=O,C=CCOC(=O)C=C(N)O,7.0,7.8,<1
C=CCOC(=O)CC(N)=O,C=CCOC(=O)CC(=N)O,12.8,12.9,<1
C=CCOC(=O)CC(N)=O,C=CCOC(O)=CC(=N)O,25.1,26.1,<1
O=C(OCO)C(O)S,OCOC(O)=C(O)S,25.0,24.8,<1
O=C(OCO)C(O)S,O=C(S)C(O)OCO,9.2,9.0,<1
O=C(OCO)C(O)S,OCOC(O)C(O)=S,12.5,13.0,<1
NC1CCNC(=O)C1,NC1CCN=C(O)C1,9.4,9.5,<1
NC1CCNC(=O)C1,NC1C=C(O)NCC1,21.5,21.4,<1